# Heats of reaction (calculated, gas phase, 298.15 K, machine-learned potential, ±4 kJ/mol)

| reaction | type | ΔH (kJ/mol) | ΔG (kJ/mol) | log10 K |
| --- | --- | --- | --- | --- |
| C#CCOC(=O)c1cccc(C=O)c1 + water (O) ⇌ C#CCOC(=O)c1cccc(C(O)O)c1 | hydration of the carbonyl group | -15.3 | 31.9 | -5.6 |
| C#CCOC(=O)c1cccc(C=O)c1 + chlorine (ClCl) ⇌ C#CCOC(=O)c1cc(Cl)cc(C=O)c1 + hydrogen chloride (Cl) | chlorination of the aromatic ring | -117.6 | -115.6 | 20.2 |
| C#CCOC(=O)c1cccc(C=O)c1 + hydrogen ([H][H]) ⇌ C=CCOC(=O)c1cccc(C=O)c1 | hydrogenation of the C#C bond to C=C | -180.3 | -142.1 | 24.9 |
| C#CCOC(=O)c1cccc(C=O)c1 + methane (C) ⇌ C#CCOC(=O)c1cccc(C)c1 + formaldehyde (C=O) | exchange of groups with methane | 49.6 | 41.1 | -7.2 |
| C#CCOC(=O)c1cccc(CN)c1 + chlorine (ClCl) ⇌ C#CCOC(=O)c1cccc(C(N)Cl)c1 + hydrogen chloride (Cl) | chlorination of a saturated carbon | -140.3 | -135.8 | 23.8 |
| C#CCOC(=O)c1cccc(CN)c1 + nitric acid (O[N+](=O)[O-]) ⇌ C#CCOC(=O)c1cc(CN)ccc1[N+](=O)[O-] + water (O) | nitration of the aromatic ring with nitric acid | -99.6 | -93.1 | 16.3 |
| C#CCOC(=O)c1cccc(CN)c1 + chlorine (ClCl) ⇌ C#CCOC(=O)c1cc(Cl)cc(CN)c1 + hydrogen chloride (Cl) | chlorination of the aromatic ring | -121.7 | -119.6 | 21.0 |
| C#CCOC(=O)c1cccc(CN)c1 + water (O) ⇌ hydroxymethylacetylene (C#CCO) + NCc1cccc(C(=O)O)c1 | hydrolysis of the C(=O)-O bond | 13.5 | 6.6 | -1.2 |
| C#CCOC(=O)c1cccc(Cl)c1 + methane (C) ⇌ propyne (C#CC) + COC(=O)c1cccc(Cl)c1 | exchange of groups with methane | 0.4 | -5.1 | 0.9 |
| C#CCOC(=O)c1cccc(Cl)c1 + nitric acid (O[N+](=O)[O-]) ⇌ C#CCOC(=O)c1cc(Cl)cc([N+](=O)[O-])c1 + water (O) | nitration of the aromatic ring with nitric acid | -116.4 | -110.0 | 19.3 |
| C#CCOC(=O)c1cccc(Cl)c1 + water (O) ⇌ hydroxymethylacetylene (C#CCO) + O=C(O)c1cccc(Cl)c1 | hydrolysis of the C(=O)-O bond | 13.8 | 7.4 | -1.3 |
| C#CCOC(=O)c1cccc(Cl)c1 + chlorine (ClCl) ⇌ C#CC(Cl)OC(=O)c1cccc(Cl)c1 + hydrogen chloride (Cl) | chlorination of a saturated carbon | -109.6 | -105.8 | 18.5 |
| C#CCOC(=O)c1cccc(N(C)C)c1 + chlorine (ClCl) ⇌ C#CC(Cl)OC(=O)c1cccc(N(C)C)c1 + hydrogen chloride (Cl) | chlorination of a saturated carbon | -111.4 | -107.9 | 18.9 |
| C#CCOC(=O)c1cccc(N(C)C)c1 + hydrogen ([H][H]) ⇌ C=CCOC(=O)c1cccc(N(C)C)c1 | hydrogenation of the C#C bond to C=C | -179.4 | -141.3 | 24.8 |
| C#CCOC(=O)c1cccc(N(C)C)c1 + water (O) ⇌ hydroxymethylacetylene (C#CCO) + CN(C)c1cccc(C(=O)O)c1 | hydrolysis of the C(=O)-O bond | 13.5 | 6.3 | -1.1 |
| C#CCOC(=O)c1cccc(N(C)C)c1 + nitric acid (O[N+](=O)[O-]) ⇌ C#CCOC(=O)c1cc(N(C)C)ccc1[N+](=O)[O-] + water (O) | nitration of the aromatic ring with nitric acid | -107.3 | -102.1 | 17.9 |
| C#CCOC(=O)c1cccc(N)c1 + nitric acid (O[N+](=O)[O-]) ⇌ C#CCOC(=O)c1cc(N)cc([N+](=O)[O-])c1 + water (O) | nitration of the aromatic ring with nitric acid | -125.2 | -119.3 | 20.9 |
| C#CCOC(=O)c1cccc(N)c1 + methane (C) ⇌ propyne (C#CC) + COC(=O)c1cccc(N)c1 | exchange of groups with methane | 1.1 | -4.6 | 0.8 |
| C#CCOC(=O)c1cccc(N)c1 + hydrogen ([H][H]) ⇌ C=CCOC(=O)c1cccc(N)c1 | hydrogenation of the C#C bond to C=C | -179.6 | -142.8 | 25.0 |
| C#CCOC(=O)c1cccc(N)c1 + chlorine (ClCl) ⇌ C#CCOC(=O)c1cc(N)cc(Cl)c1 + hydrogen chloride (Cl) | chlorination of the aromatic ring | -121.8 | -119.8 | 21.0 |
| C#CCOC(=O)c1cccc(NC(C)=O)c1 + chlorine (ClCl) ⇌ C#CC(Cl)OC(=O)c1cccc(NC(C)=O)c1 + hydrogen chloride (Cl) | chlorination of a saturated carbon | -110.3 | -106.5 | 18.7 |
| C#CCOC(=O)c1cccc(NC(C)=O)c1 + water (O) ⇌ hydroxymethylacetylene (C#CCO) + CC(=O)Nc1cccc(C(=O)O)c1 | hydrolysis of the C(=O)-O bond | 13.6 | 6.4 | -1.1 |
| C#CCOC(=O)c1cccc(NC(C)=O)c1 + water (O) ⇌ C#CCOC(=O)c1cccc(N)c1 + acetic acid (CC(=O)O) | hydrolysis of the C(=O)-N bond | 5.6 | -0.6 | 0.1 |
| C#CCOC(=O)c1cccc(NC(C)=O)c1 + nitric acid (O[N+](=O)[O-]) ⇌ C#CCOC(=O)c1cc(NC(C)=O)ccc1[N+](=O)[O-] + water (O) | nitration of the aromatic ring with nitric acid | -98.8 | -91.6 | 16.1 |